**Proton affinities of C=C(C=CF)B(O)O, computed (gas phase, 298.15 K, ±1.9 kJ/mol)**

ion formed	atom	proton affinity (kJ/mol)
C=C(C=CF)B(O)[OH2+]	O	788